# Reaction enthalpies from bond strengths (computed, isolated molecules, 298.15 K, bond dissociation enthalpies in kcal/mol, ±0.4 kcal/mol)

CC(O)=CP(C)C + CCl -> CP(C)C + CC(O)=CCl; broken P-C in CC(O)=CP(C)C 90.3, C-Cl in CCl 83.6; formed P-C in CP(C)C 74.2, C-Cl in CC(O)=CCl 98.7; ΔH 173.9 - 172.9 = 1.0 kcal/mol

CC(O)=CS + [H][H] -> O + CC=CS; broken O-C in CC(O)=CS 112.7, H-H in [H][H] 104.1; formed O-H in O 118.6, C-H in CC=CS 107.7; ΔH 216.8 - 226.3 = -9.5 kcal/mol